Conformers, computed (isolated molecules, atoms numbered as in the SMILES, hydrogens last, machine-learned potential, ±0.1 kcal/mol)

CN(C)[C@H]1[C@@H](C(N)=O)[C@H]2NCN[C@]2(B(O)O)C[C@@H]1F:

conformer,shape,ΔE (kcal/mol)
1,C1-N2-C4-C5 -169°; C4-C5-C6-N7 -35°; C5-C6-N7-H28 177°; N12-C13-B14-O15 -166°; C13-B14-O15-H35 177°; N2 on C4 equatorial; C6 on C5 axial; N10 on C9 equatorial; N12 on C13 equatorial; B14 on C13 axial; F19 on C18 equatorial; hydrogen bond N7-H···N2 1.91 Å; hydrogen bond N10-H···O8 2.07 Å; hydrogen bond O16-H···N12 2.05 Å,0.00
2,C1-N2-C4-C5 -96°; C4-C5-C6-N7 -109°; C5-C6-N7-H28 18°; N12-C13-B14-O15 -107°; C13-B14-O15-H35 174°; N2 on C4 equatorial; C6 on C5 axial; N10 on C9 equatorial; N12 on C13 equatorial; B14 on C13 axial; F19 on C18 equatorial; hydrogen bond O16-H···N10 2.04 Å,2.22
3,C1-N2-C4-C5 137°; C4-C5-C6-N7 -100°; C5-C6-N7-H28 171°; N12-C13-B14-O15 47°; C13-B14-O15-H35 -179°; N2 on C4 equatorial; C6 on C5 axial; N10 on C9 equatorial; N12 on C13 equatorial; B14 on C13 axial; F19 on C18 equatorial,4.04
4,C1-N2-C4-C5 -71°; C4-C5-C6-N7 -126°; C5-C6-N7-H28 -170°; N12-C13-B14-O15 -112°; C13-B14-O15-H35 177°; N2 on C4 equatorial; C6 on C5 axial; N10 on C9 equatorial; N12 on C13 equatorial; B14 on C13 axial; F19 on C18 equatorial,11.15

CN(C)[C@H]1[C@H](NC(=O)c2cc(C(N)=O)nnn2)NCC[C@H]1F:

conformer,shape,ΔE (kcal/mol)
1,C1-N2-C4-C5 -71°; C4-C5-N6-C7 99°; C5-N6-C7-O8 11°; N6-C7-C9-C10 -179°; C10-C11-C12-N13 180°; N2 on C4 equatorial; N6 on C5 equatorial; F22 on C21 axial,0.00
2,C1-N2-C4-C5 161°; C4-C5-N6-C7 101°; C5-N6-C7-O8 0°; N6-C7-C9-C10 179°; C10-C11-C12-N13 180°,5.48
3,C1-N2-C4-C5 170°; C4-C5-N6-C7 175°; C5-N6-C7-O8 3°; N6-C7-C9-C10 -178°; C10-C11-C12-N13 -179°,5.59
4,C1-N2-C4-C5 90°; C4-C5-N6-C7 132°; C5-N6-C7-O8 -169°; N6-C7-C9-C10 -144°; C10-C11-C12-N13 -179°; N2 on C4 equatorial; N6 on C5 equatorial; F22 on C21 axial,5.71
5,C1-N2-C4-C5 -168°; C4-C5-N6-C7 81°; C5-N6-C7-O8 -1°; N6-C7-C9-C10 178°; C10-C11-C12-N13 -180°,6.18

CN(C)[C@H]1[C@@H](NC(=O)c2cc(C(N)=O)nnn2)NCC[C@H]1F:

conformer,shape,ΔE (kcal/mol)
1,C1-N2-C4-C5 -173°; C4-C5-N6-C7 -172°; C5-N6-C7-O8 -3°; N6-C7-C9-C10 179°; C10-C11-C12-N13 180°; N2 on C4 equatorial; N6 on C5 axial; F22 on C21 axial,0.00
2,C1-N2-C4-C5 -79°; C4-C5-N6-C7 -166°; C5-N6-C7-O8 2°; N6-C7-C9-C10 -178°; C10-C11-C12-N13 -179°; N2 on C4 axial; N6 on C5 equatorial; F22 on C21 equatorial,3.18
3,C1-N2-C4-C5 143°; C4-C5-N6-C7 -145°; C5-N6-C7-O8 1°; N6-C7-C9-C10 178°; C10-C11-C12-N13 -180°; N2 on C4 axial; N6 on C5 equatorial; F22 on C21 equatorial,7.44

CN(C)[C@H]1[C@@H]2CSCO[C@H]2N[C@H]1F:

conformer,shape,ΔE (kcal/mol)
1,C1-N2-C4-C5 -178°; C4 on C5 equatorial; N11 on C10 equatorial,0.00
2,C1-N2-C4-C5 90°; C4 on C5 equatorial; N11 on C10 equatorial,1.26
3,C1-N2-C4-C5 -36°; C4 on C5 equatorial; N11 on C10 equatorial,2.42
4,C1-N2-C4-C5 -176°; C4 on C5 equatorial; N11 on C10 equatorial,2.53

CN(C)[C@H]1[C@@H]2CSCO[C@H]2N[C@@H]1F:

conformer,shape,ΔE (kcal/mol)
1,C1-N2-C4-C5 172°; C4 on C5 equatorial; N11 on C10 equatorial,0.00
2,C1-N2-C4-C5 -53°; C4 on C5 equatorial; N11 on C10 equatorial,0.68
3,C1-N2-C4-C5 53°; C4 on C5 equatorial; N11 on C10 equatorial,2.75
4,C1-N2-C4-C5 -42°; C4 on C5 equatorial; N11 on C10 equatorial,4.24

CN(C)[C@H]1[C@H](N)[C@H](/C=N/O)O[C@H]2[C@H]1[C@@H](OC(F)(F)F)CC[C@H]2O:

conformer,shape,ΔE (kcal/mol)
1,C1-N2-C4-C5 -40°; C4-C5-N6-H32 -59°; C5-C7-C8-N9 -129°; C8-N9-O10-H36 -178°; C13-C14-O15-C16 -154°; hydrogen bond O23-H···N9 2.18 Å; hydrogen bond O23-H···O11 2.27 Å,0.00
2,C1-N2-C4-C5 -38°; C4-C5-N6-H32 -69°; C5-C7-C8-N9 14°; C8-N9-O10-H36 177°; C13-C14-O15-C16 -156°,0.23
3,C1-N2-C4-C5 149°; C4-C5-N6-H32 50°; C5-C7-C8-N9 115°; C8-N9-O10-H36 -179°; C13-C14-O15-C16 -178°; hydrogen bond O23-H···O11 2.18 Å,2.84
4,C1-N2-C4-C5 76°; C4-C5-N6-H32 -73°; C5-C7-C8-N9 -112°; C8-N9-O10-H36 179°; C13-C14-O15-C16 -135°,3.42
5,C1-N2-C4-C5 49°; C4-C5-N6-H32 155°; C5-C7-C8-N9 20°; C8-N9-O10-H36 180°; C13-C14-O15-C16 -166°; hydrogen bond O23-H···O11 2.01 Å,4.92